Calculated positions (Å) and forces (kcal/mol/Å, ±0.2), a distorted molecule. Atoms in the order of the SMILES, hydrogens last

C=C[C@H](S/C=C\C(F)F)C(N)=O:

Energy above the relaxed shape: 268.0 kcal/mol

| atom | x (Å) | y (Å) | z (Å) | Fx (kcal/mol/Å) | Fy (kcal/mol/Å) | Fz (kcal/mol/Å) |
| --- | --- | --- | --- | --- | --- | --- |
| C1 | -2.430 | 0.959 | -1.641 | 461.5 | 570.7 | 230.9 |
| C2 | -1.088 | 1.076 | -1.040 | -184.3 | -247.5 | -136.6 |
| C3 | -0.160 | -0.460 | -1.230 | -153.0 | 54.3 | -24.9 |
| S4 | -0.219 | -0.976 | 0.447 | 8.5 | -32.7 | 26.3 |
| C5 | 0.803 | 0.210 | 1.290 | 44.6 | -27.4 | -341.9 |
| C6 | 0.908 | 0.412 | 2.462 | -41.2 | -17.0 | 235.3 |
| C7 | 0.068 | -0.382 | 3.491 | -176.6 | 365.6 | -161.6 |
| F8 | -0.206 | 0.624 | 4.567 | 1.8 | -36.1 | -31.1 |
| F9 | 0.585 | -1.265 | 3.930 | 189.4 | -323.9 | 173.2 |
| C10 | 1.024 | -0.367 | -2.071 | 51.8 | 136.4 | 60.8 |
| N11 | 1.182 | -1.466 | -2.765 | 278.9 | 224.2 | -121.4 |
| O12 | 1.764 | 0.751 | -1.964 | -59.0 | -123.1 | -27.4 |
| H13 | -2.895 | 0.349 | -1.832 | -335.1 | -463.5 | -142.8 |
| H14 | -2.763 | 2.033 | -1.465 | -19.6 | -39.6 | -18.9 |
| H15 | -0.350 | 1.623 | -0.885 | 122.8 | 146.5 | 37.7 |
| H16 | -1.059 | -1.020 | -1.902 | 57.5 | 17.1 | 51.6 |
| H17 | 1.634 | 0.629 | 0.396 | -57.9 | -14.9 | 64.3 |
| H18 | 1.549 | 1.084 | 2.833 | 55.2 | 52.1 | 33.6 |
| H19 | -0.883 | -0.611 | 2.999 | -11.8 | 4.0 | 11.7 |
| H20 | 2.251 | -1.411 | -3.196 | -91.5 | -30.6 | 25.6 |
| H21 | 0.663 | -2.106 | -2.536 | -142.0 | -214.6 | 55.4 |